## Bond dissociation enthalpy by substituent, calculated (gas phase, 298.15 K, machine-learned potential, ±2 kJ/mol)

substituent,molecule,product,bond dissociation enthalpy (kJ/mol)
2-furyl,CC(=O)CC(C=O)Cc1ccco1,CC(=O)CC([CH]c1ccco1)C=O + [H],359.5
formyl,CC(=O)CC(C=O)CC=O,CC(=O)CC([CH]C=O)C=O + [H],381.7
methylthio,CSCC(C=O)CC(C)=O,CS[CH]C(C=O)CC(C)=O + [H],391.5
acetamido,CC(=O)CC(C=O)CNC(C)=O,CC(=O)CC([CH]NC(C)=O)C=O + [H],394.4
2-oxopropyl,CC(=O)CCC(C=O)CC(C)=O,CC(=O)C[CH]C(C=O)CC(C)=O + [H],415.9
H,CC(=O)CC(C)C=O,[CH2]C(C=O)CC(C)=O + [H],425.2